Calculated isomers (isolated molecules, 298.15 K):

C5H7ClO2 (±0.18 kcal/mol):

isomer: enthalpy above the lowest of these (kcal/mol)
C[C@@H]1C[C@@H](Cl)OC1=O: 0.0
C[C@@H]1C[C@H](Cl)OC1=O: 2.0

C8H17NS (±0.2 kcal/mol):

CS[C@@H]1CCCC[C@H]1CN: 0.0
CS[C@@H]1CCCC[C@@H]1CN: 0.2

C12H15ClO (±0.2 kcal/mol):

CC(C)(C)[C@@H]1O[C@H]1c1ccc(Cl)cc1: 0.0
CC(C)(C)[C@@H]1O[C@@H]1c1ccc(Cl)cc1: 3.4

C9H18N2O (±0.5 kcal/mol):

C=CCNC(=O)NCC(C)(C)C: 0.0
CC(C)CNC(=O)NCC1CC1: 8.1
CCN1CC[C@@H]2NC[C@H](CO)[C@@H]21: 17.8

C2H7BO5Si (±0.4 kcal/mol):

O=C(O)[SiH2]OCB(O)O: 0.0
O=C(O)CO[SiH2]B(O)O: 5.6

C16H19N (±0.7 kcal/mol):

N[C@@H](CCc1ccccc1)Cc1ccccc1: 0.0
C=C[C@@H](CC)C[C@H](C=C)c1ccc(C#N)cc1: 31.9